## Heats of reaction (calculated, gas phase, 298.15 K, ±0.7 kcal/mol)

| reaction | type | ΔH (kcal/mol) |
| --- | --- | --- |
| CS(=O)(=O)c1nc(S)c[nH]1 + ClCl (chlorine) -> CS(=O)(=O)c1nc(S)c(Cl)[nH]1 + Cl (hydrogen chloride) | chlorination of the aromatic ring | -23.6 |